Computed bond lengths and angles (gas phase, atoms numbered as in the SMILES, hydrogens last)

C#C[C@@H]1CC[C@H](C2CC2)C1=O:

bond,length (Å)
C1#C2,1.206
C2-C3,1.460
C3-C4,1.534
C4-C5,1.531
C5-C6,1.533
C6-C7,1.510
C7-C8,1.500
C8-C9,1.506
C6-C10,1.529
C10=O11,1.203
C10-C3,1.542
C9-C7,1.503
C1-H12,1.062
C3-H13,1.089
C4-H14,1.087
C4-H15,1.091
C5-H16,1.088
C5-H17,1.091
C6-H18,1.096
C7-H19,1.083
C8-H20,1.079
C8-H21,1.078
C9-H22,1.081
C9-H23,1.079

angle,value (degrees)
C1-C2-C3,177.8
C2-C3-C4,112.0
C2-C3-C10,108.4
C4-C3-C10,102.6
C3-C4-C5,103.3
C4-C5-C6,104.9
C5-C6-C7,113.5
C5-C6-C10,104.0
C7-C6-C10,115.5
C6-C7-C8,123.1
C6-C7-C9,120.8
C8-C7-C9,60.2
C7-C8-C9,60.0
C8-C9-C7,59.8

C#C[C@@H]1CC[C@H](C=O)C1=O:

bond,length (Å)
C1#C2,1.204
C2-C3,1.452
C3-C4,1.534
C4-C5,1.533
C5-C6,1.523
C6-C7,1.519
C7=O8,1.204
C6-C9,1.532
C9=O10,1.201
C9-C3,1.535
C1-H11,1.061
C3-H12,1.097
C4-H13,1.087
C4-H14,1.090
C5-H15,1.087
C5-H16,1.090
C6-H17,1.092
C7-H18,1.102

angle,value (degrees)
C1-C2-C3,178.6
C2-C3-C4,116.0
C2-C3-C9,113.8
C4-C3-C9,103.2
C3-C4-C5,103.8
C4-C5-C6,103.9
C5-C6-C7,113.7
C5-C6-C9,105.4
C7-C6-C9,107.1
C6-C7-O8,123.7
C6-C9-O10,125.2
C6-C9-C3,107.9
O10-C9-C3,126.9

C#C[C@@H]1CC[C@@H](CC=C)C1=O:

bond,length (Å)
C1#C2,1.205
C2-C3,1.453
C3-C4,1.534
C4-C5,1.531
C5-C6,1.528
C6-C7,1.524
C7-C8,1.495
C8=C9,1.332
C6-C10,1.523
C10=O11,1.202
C10-C3,1.540
C1-H12,1.061
C3-H13,1.096
C4-H14,1.087
C4-H15,1.091
C5-H16,1.087
C5-H17,1.094
C6-H18,1.097
C7-H19,1.093
C7-H20,1.092
C8-H21,1.086
C9-H22,1.080
C9-H23,1.082

angle,value (degrees)
C1-C2-C3,178.6
C2-C3-C4,116.0
C2-C3-C10,113.8
C4-C3-C10,103.6
C3-C4-C5,103.4
C4-C5-C6,103.9
C5-C6-C7,116.7
C5-C6-C10,104.0
C7-C6-C10,112.5
C6-C7-C8,112.0
C7-C8-C9,124.6
C6-C10-O11,125.8
C6-C10-C3,108.5
O11-C10-C3,125.6

C#C[C@@H]1CC[C@@H](CN)C1=O:

bond,length (Å)
C1#C2,1.205
C2-C3,1.453
C3-C4,1.535
C4-C5,1.532
C5-C6,1.527
C6-C7,1.521
C7-N8,1.463
C6-C9,1.522
C9=O10,1.204
C9-C3,1.538
C1-H11,1.061
C3-H12,1.096
C4-H13,1.091
C4-H14,1.087
C5-H15,1.091
C5-H16,1.088
C6-H17,1.096
C7-H18,1.090
C7-H19,1.093
N8-H20,1.010
N8-H21,1.012

angle,value (degrees)
C1-C2-C3,177.9
C2-C3-C4,115.7
C2-C3-C9,113.7
C4-C3-C9,103.7
C3-C4-C5,103.6
C4-C5-C6,103.9
C5-C6-C7,116.8
C5-C6-C9,103.8
C7-C6-C9,111.6
C6-C7-N8,109.9
C6-C9-O10,125.7
C6-C9-C3,108.8
O10-C9-C3,125.5

C#C[C@@H]1CC[C@H](CN)C1=O:

bond,length (Å)
C1#C2,1.205
C2-C3,1.460
C3-C4,1.536
C4-C5,1.532
C5-C6,1.527
C6-C7,1.520
C7-N8,1.458
C6-C9,1.523
C9=O10,1.205
C9-C3,1.545
C1-H11,1.061
C3-H12,1.089
C4-H13,1.087
C4-H14,1.091
C5-H15,1.093
C5-H16,1.088
C6-H17,1.096
C7-H18,1.098
C7-H19,1.091
N8-H20,1.010
N8-H21,1.012

angle,value (degrees)
C1-C2-C3,178.0
C2-C3-C4,112.0
C2-C3-C9,108.5
C4-C3-C9,103.1
C3-C4-C5,103.6
C4-C5-C6,103.9
C5-C6-C7,115.9
C5-C6-C9,103.7
C7-C6-C9,112.8
C6-C7-N8,110.3
C6-C9-O10,126.4
C6-C9-C3,109.0
O10-C9-C3,124.6

C#C[C@@H]1CC[C@@H](COC)C1=O:

bond,length (Å)
C1#C2,1.205
C2-C3,1.452
C3-C4,1.534
C4-C5,1.532
C5-C6,1.529
C6-C7,1.511
C7-O8,1.411
O8-C9,1.409
C6-C10,1.529
C10=O11,1.201
C10-C3,1.535
C1-H12,1.061
C3-H13,1.096
C4-H14,1.087
C4-H15,1.091
C5-H16,1.090
C5-H17,1.088
C6-H18,1.094
C7-H19,1.097
C7-H20,1.095
C9-H21,1.086
C9-H22,1.093
C9-H23,1.094

angle,value (degrees)
C1-C2-C3,178.6
C2-C3-C4,116.0
C2-C3-C10,114.2
C4-C3-C10,103.1
C3-C4-C5,103.4
C4-C5-C6,104.3
C5-C6-C7,116.3
C5-C6-C10,104.8
C7-C6-C10,110.5
C6-C7-O8,107.9
C7-O8-C9,111.5
C6-C10-O11,125.3
C6-C10-C3,108.4
O11-C10-C3,126.3